**Computed reaction enthalpies from bond strengths (gas phase, 298.15 K, bond dissociation enthalpies in kJ/mol, from a machine-learned potential, ±2 kJ/mol)**

CS(=O)(=O)CNC(=O)CS + water (O) → CS(=O)(=O)CNO + O=CCS; broken N-C in CS(=O)(=O)CNC(=O)CS 415, O-H in water (O) 496; formed N-O in CS(=O)(=O)CNO 269, C-H in O=CCS 375; ΔH 911 - 644 = 267 kJ/mol